Distorted molecules, calculated positions (Å) and forces (eV/Å, ±0.009). Atoms in the order of the SMILES, hydrogens last

CC(=O)C/C=C\C(=O)OCc1cccs1:

Energy above the relaxed shape: 0.557 eV

atom x y z Fx Fy Fz
C1 4.393 1.204 -1.645 -0.009 -0.018 0.013
C2 3.218 0.571 -2.344 -0.003 -0.006 -0.034
O3 3.175 0.455 -3.548 0.003 0.001 0.021
C4 2.101 0.091 -1.438 -0.010 0.018 0.044
C5 1.010 -0.617 -2.171 -0.146 -0.104 -0.172
C6 -0.074 -1.180 -1.626 -2.538 -1.700 -2.224
C7 -0.348 -1.168 -0.179 -0.263 -0.139 -0.051
O8 0.347 -0.659 0.671 0.027 0.005 -0.068
O9 -1.499 -1.814 0.091 0.038 0.014 0.004
C10 -1.893 -1.815 1.477 0.011 0.009 0.035
C11 -2.611 -0.564 1.851 -0.007 -0.030 -0.008
C12 -2.083 0.581 2.381 0.009 0.019 0.015
C13 -3.059 1.593 2.585 0.011 0.006 0.004
C14 -4.309 1.195 2.202 -0.002 0.005 -0.001
S15 -4.304 -0.403 1.597 0.000 -0.012 -0.010
H16 4.056 2.017 -1.002 -0.008 0.010 0.002
H17 5.104 1.574 -2.375 0.005 0.007 -0.015
H18 4.874 0.467 -1.002 0.003 -0.002 -0.001
H19 2.524 -0.537 -0.652 0.011 -0.009 0.011
H20 1.707 0.955 -0.896 0.008 0.001 0.001
H21 1.131 -0.664 -3.246 0.013 0.005 0.001
H22 -0.956 -1.769 -2.371 2.867 1.913 2.439
H23 -1.008 -1.936 2.098 -0.011 0.003 -0.003
H24 -2.533 -2.687 1.575 -0.004 -0.001 -0.004
H25 -1.031 0.686 2.599 -0.004 0.002 -0.002
H26 -2.847 2.567 2.997 0.001 0.001 0.000
H27 -5.228 1.754 2.248 -0.001 0.002 0.002

Bond to hydrogen, length, relaxed length, force on H away from its neighbour:
C1–H16 1.090 1.090 0.011
C1–H17 1.084 1.084 0.016
C1–H18 1.090 1.090 0.002
C4–H19 1.091 1.091 0.017
C4–H20 1.093 1.093 -0.002
C5–H21 1.083 1.083 0.000
C6–H22 1.296 1.080 -4.222
C10–H23 1.088 1.088 -0.011
C10–H24 1.086 1.086 0.003
C12–H25 1.079 1.079 -0.004
C13–H26 1.079 1.079 0.001
C14–H27 1.077 1.077 0.002

C#Cc1ccc(N(C)C)s1:

Energy above the relaxed shape: 1.245 eV

atom x y z Fx Fy Fz
C1 -2.559 -3.956 0.187 -2.843 -5.084 0.974
C2 -2.122 -2.859 0.100 1.638 2.025 -1.242
C3 -1.331 -1.720 -0.209 -1.752 -1.604 1.227
C4 -1.300 -0.951 -1.292 -2.964 -2.710 -5.190
C5 -0.539 0.154 -1.227 2.143 4.106 -0.370
C6 -0.038 0.347 0.026 1.505 0.074 2.496
N7 0.794 1.373 0.559 -2.017 0.369 -2.199
C8 1.342 2.303 -0.454 0.346 -3.372 -1.252
C9 1.643 1.086 1.652 -2.384 0.235 2.028
S10 -0.519 -1.041 1.069 1.753 2.214 0.784
H11 -3.106 -4.960 0.359 1.386 2.531 -0.439
H12 -1.829 -1.300 -2.279 0.992 0.782 2.095
H13 -0.312 0.935 -1.997 -0.547 -1.256 0.497
H14 1.797 3.146 -0.024 0.617 0.890 0.737
H15 0.574 2.611 -1.143 -0.443 0.253 0.050
H16 2.083 1.701 -1.119 -0.701 1.155 0.982
H17 1.061 0.560 2.481 0.644 0.930 -0.905
H18 2.393 0.445 1.390 2.401 -1.725 -0.678
H19 2.034 2.024 2.006 0.223 0.190 0.405

Bond to hydrogen, length, relaxed length, force on H away from its neighbour:
C1–H11 1.156 1.062 -2.919
C4–H12 1.173 1.079 -2.443
C5–H13 1.120 1.077 -1.328
C8–H14 1.050 1.087 1.284
C8–H15 1.077 1.088 0.356
C8–H16 1.163 1.096 -1.605
C9–H17 1.141 1.088 -1.414
C9–H18 1.021 1.097 3.021
C9–H19 1.076 1.087 0.380

O/N=C(/Cc1ccccc1)c1ccco1:

Energy above the relaxed shape: 5.086 eV

atom x y z Fx Fy Fz
O1 -2.927 0.014 -2.009 0.214 -2.934 -3.603
N2 -1.806 -0.979 -1.708 -1.845 2.001 -2.028
C3 -1.327 -0.673 -0.590 0.967 -3.122 1.188
C4 -0.060 -1.725 -0.323 -8.993 -1.280 -2.123
C5 0.999 -0.986 -0.283 11.675 7.878 0.609
C6 1.429 -0.160 -1.395 3.929 -0.748 3.837
C7 2.697 0.418 -1.500 -0.540 0.874 3.194
C8 3.429 0.520 -0.283 2.794 1.262 -0.276
C9 3.205 -0.031 0.924 -8.227 -3.421 -4.512
C10 1.897 -0.858 0.827 1.189 1.606 -0.932
C11 -1.934 0.139 0.424 2.541 -0.078 -0.050
C12 -2.719 1.236 0.455 -3.222 -0.275 -3.436
C13 -2.635 1.673 1.730 -4.220 6.395 1.981
C14 -1.757 1.032 2.376 3.015 -2.955 1.413
O15 -1.260 0.070 1.640 0.529 -1.961 -2.128
H16 -3.147 -0.371 -2.985 0.597 1.555 3.514
H17 -0.120 -2.314 -1.248 -0.186 -0.575 0.834
H18 -0.253 -2.098 0.613 -0.673 -2.059 1.816
H19 1.077 -0.249 -2.279 -3.691 -0.607 -5.570
H20 3.098 1.051 -2.290 -0.595 -0.613 -0.297
H21 4.362 1.056 -0.223 0.398 0.464 -1.024
H22 3.765 -0.192 1.724 2.506 0.102 3.197
H23 1.574 -1.330 1.691 -0.382 -1.137 1.699
H24 -3.511 1.570 -0.287 1.685 -0.590 0.920
H25 -3.124 2.511 2.261 -0.051 -0.485 -1.016
H26 -1.302 0.993 3.281 0.583 0.702 2.793

Bond to hydrogen, length, relaxed length, force on H away from its neighbour:
O1–H16 1.072 0.960 -3.880
C4–H17 1.098 1.089 -0.384
C4–H18 1.026 1.089 2.532
C6–H19 0.956 1.083 6.568
C7–H20 1.089 1.080 -0.360
C8–H21 1.078 1.081 0.518
C9–H22 0.990 1.081 3.986
C10–H23 1.036 1.082 2.054
C12–H24 1.136 1.072 -1.950
C13–H25 1.106 1.076 -0.833
C14–H26 1.014 1.074 2.728

COc1ccc(/C(CCC(=O)O)=N\O)cc1:

Energy above the relaxed shape: 9.235 eV

atom x y z Fx Fy Fz
C1 -4.000 -3.393 0.359 2.411 2.064 0.654
O2 -3.710 -1.832 -0.065 -2.380 -4.083 1.185
C3 -2.456 -1.418 0.049 -5.098 3.782 -1.361
C4 -1.438 -2.151 0.307 6.036 -8.942 1.800
C5 -0.096 -1.814 0.325 -12.273 13.996 -5.319
C6 -0.008 -0.212 0.004 14.879 -12.099 3.426
C7 1.429 0.315 0.120 -0.796 1.515 -0.575
C8 1.582 1.499 1.091 2.080 1.290 -8.211
C9 2.614 2.523 0.514 4.792 -2.879 1.991
C10 2.298 3.095 -0.763 1.039 1.434 -0.571
O11 1.214 3.144 -1.173 -5.157 -0.465 -1.510
O12 3.222 3.743 -1.466 8.590 -7.907 13.494
N13 2.490 -0.011 -0.571 -2.953 -1.156 1.278
O14 2.150 -1.232 -1.325 -2.161 1.622 1.809
C15 -1.043 0.356 -0.124 -7.753 13.425 -3.663
C16 -2.291 -0.082 -0.179 -4.412 0.868 -0.842
H17 -3.493 -3.632 1.492 -1.802 0.804 -3.317
H18 -3.460 -3.954 -0.448 -0.643 0.244 1.020
H19 -5.093 -3.458 0.248 0.665 0.076 0.425
H20 -1.592 -3.379 0.446 0.195 3.389 -0.192
H21 0.513 -2.360 0.612 10.625 -8.739 4.244
H22 1.783 1.155 1.956 1.751 -2.059 6.186
H23 0.786 2.114 1.098 -3.535 1.223 0.210
H24 3.729 2.056 0.382 -2.559 0.883 0.510
H25 2.763 3.300 1.250 0.022 0.475 0.057
H26 2.937 4.131 -2.094 -6.447 7.632 -12.715
H27 2.967 -1.242 -1.701 3.347 -0.980 -2.255
H28 -0.970 1.619 -0.498 0.046 -3.508 1.365
H29 -3.135 0.657 -0.503 1.493 -1.901 0.876

Bond to hydrogen, length, relaxed length, force on H away from its neighbour:
C1–H17 1.264 1.091 -3.848
C1–H18 1.121 1.093 -1.166
C1–H19 1.101 1.085 -0.708
C4–H20 1.245 1.079 -3.387
C5–H21 0.867 1.080 14.375
C8–H22 0.952 1.092 6.732
C8–H23 1.006 1.089 3.546
C9–H24 1.216 1.088 -2.741
C9–H25 1.081 1.092 0.383
O12–H26 0.791 0.966 16.155
O14–H27 0.899 0.960 3.994
C15–H28 1.319 1.082 -3.743
C16–H29 1.168 1.080 -2.525

C=C[C@H](O)N/C=C\c1ccc(OC)cc1:

Energy above the relaxed shape: 0.572 eV

atom x y z Fx Fy Fz
C1 -1.191 -2.049 -4.041 0.407 -5.112 -1.791
C2 -1.665 -0.981 -3.545 -0.846 3.912 1.780
C3 -0.820 0.264 -3.285 -0.031 -0.446 0.312
O4 0.499 -0.014 -3.667 1.563 1.113 -0.337
N5 -0.865 0.635 -1.910 0.010 1.045 1.568
C6 -0.329 1.929 -1.558 -2.053 -1.602 -3.225
C7 0.196 2.266 -0.417 1.466 0.671 2.100
C8 0.473 1.378 0.733 1.411 1.490 -0.250
C9 1.662 1.543 1.487 -0.659 0.366 -0.536
C10 1.886 0.767 2.600 2.355 1.427 -0.016
C11 1.025 -0.187 3.001 -2.817 -2.113 0.012
O12 1.356 -0.944 4.082 -0.245 -0.146 0.181
C13 0.418 -1.948 4.494 0.369 0.796 0.178
C14 -0.182 -0.378 2.278 0.878 0.641 0.062
C15 -0.417 0.450 1.166 -1.803 -1.740 0.360
H16 -1.846 -2.960 -4.176 0.692 1.212 0.175
H17 -0.171 -2.220 -4.350 0.095 0.412 0.069
H18 -2.699 -0.908 -3.228 0.062 0.090 -0.061
H19 -1.216 1.112 -3.835 -0.136 0.167 -0.305
H20 1.066 0.774 -3.425 -1.097 -1.403 -0.401
H21 -0.587 -0.110 -1.261 -0.073 0.443 -0.579
H22 -0.504 2.674 -2.369 0.259 -0.578 0.758
H23 0.543 3.289 -0.320 -0.073 -0.062 0.015
H24 2.380 2.319 1.217 -0.190 -0.264 -0.003
H25 2.808 0.907 3.168 -0.300 -0.062 -0.122
H26 0.286 -2.696 3.733 -0.165 -0.229 -0.427
H27 -0.540 -1.521 4.808 0.119 0.048 -0.251
H28 0.873 -2.404 5.351 0.205 -0.216 0.354
H29 -0.911 -1.117 2.574 0.027 0.070 -0.040
H30 -1.374 0.334 0.625 0.571 0.075 0.419

Bond to hydrogen, length, relaxed length, force on H away from its neighbour:
C1–H16 1.130 1.081 -1.399
C1–H17 1.079 1.080 0.005
C2–H18 1.084 1.083 -0.071
C3–H19 1.086 1.095 0.335
O4–H20 1.000 0.960 -1.824
N5–H21 1.026 1.012 -0.707
C6–H22 1.115 1.084 -0.978
C7–H23 1.085 1.081 -0.080
C9–H24 1.091 1.083 -0.312
C10–H25 1.092 1.080 -0.325
C13–H26 1.075 1.092 0.482
C13–H27 1.095 1.091 -0.157
C13–H28 1.072 1.085 0.462
C14–H29 1.079 1.079 -0.077
C15–H30 1.105 1.082 -0.707

OB(O)[C@H]1C=CCC[C@H]1c1ccc(Cl)cc1:

Energy above the relaxed shape: 1.336 eV

atom x y z Fx Fy Fz
O1 -2.541 0.230 -0.456 0.115 2.429 0.036
B2 -1.920 -0.905 0.004 0.368 4.603 0.923
O3 -2.400 -2.020 -0.460 0.695 -3.786 0.175
C4 -0.764 -0.701 1.080 -0.547 -0.614 1.217
C5 -0.654 -2.062 1.794 4.451 1.983 -2.543
C6 0.465 -2.795 1.617 -0.453 -1.430 -0.643
C7 1.510 -2.544 0.535 -1.219 0.886 0.841
C8 1.136 -1.377 -0.359 1.299 2.050 0.339
C9 0.548 -0.183 0.500 1.666 -2.732 0.324
C10 0.416 1.106 -0.209 0.259 -1.840 -1.795
C11 0.210 2.212 0.508 0.117 3.196 3.429
C12 0.085 3.488 -0.052 -0.410 0.983 -0.531
C13 0.126 3.603 -1.458 -0.194 -1.959 1.015
Cl14 -0.106 5.123 -2.147 -0.044 0.869 -0.674
C15 0.254 2.414 -2.246 0.339 1.370 1.307
C16 0.443 1.204 -1.611 -0.528 -0.306 -0.368
H17 -2.227 1.164 -0.179 -0.511 -2.961 -0.517
H18 -1.851 -2.747 -0.041 -1.156 0.906 -0.863
H19 -1.014 0.075 1.840 -0.573 -0.595 -0.401
H20 -1.328 -2.278 2.499 -2.530 -0.940 2.462
H21 0.580 -3.775 2.115 -0.153 0.668 -0.005
H22 1.704 -3.407 -0.045 -0.283 -1.160 -0.661
H23 2.446 -2.411 1.027 0.862 0.618 0.445
H24 2.041 -0.954 -0.848 -0.351 -0.498 0.130
H25 0.474 -1.645 -1.165 -0.496 -0.287 -0.147
H26 1.317 -0.063 1.337 -1.049 -0.011 -0.771
H27 0.247 2.223 1.653 -0.194 -0.459 -1.718
H28 -0.106 4.410 0.586 0.416 -1.404 -0.961
H29 0.272 2.466 -3.308 -0.101 0.168 -0.597
H30 0.481 0.326 -2.266 0.209 0.251 0.553

Bond to hydrogen, length, relaxed length, force on H away from its neighbour:
O1–H17 1.024 0.959 -2.999
O3–H18 1.003 0.960 -1.650
C4–H19 1.115 1.096 -0.559
C5–H20 0.999 1.084 3.648
C6–H21 1.105 1.084 -0.610
C7–H22 1.058 1.092 1.257
C7–H23 1.066 1.094 1.040
C8–H24 1.112 1.090 -0.532
C8–H25 1.077 1.094 0.486
C9–H26 1.143 1.096 -1.272
C11–H27 1.146 1.084 -1.728
C12–H28 1.137 1.081 -1.747
C15–H29 1.063 1.080 0.603
C16–H30 1.096 1.080 -0.524

C#CCOC(=O)OCC(=O)O:

Energy above the relaxed shape: 2.126 eV

atom x y z Fx Fy Fz
C1 -1.679 -2.765 2.467 1.493 1.555 -7.260
C2 -1.429 -2.487 1.244 -1.932 -1.923 8.348
C3 -1.186 -2.273 -0.103 4.283 0.244 -0.515
O4 0.169 -1.548 -0.200 -0.097 -2.915 -0.764
C5 0.241 -0.277 -0.032 -14.450 0.182 1.822
O6 -0.879 0.408 0.208 4.459 -2.161 -0.969
O7 1.330 0.176 -0.056 8.614 3.196 0.010
C8 1.428 1.572 0.090 2.314 0.567 -4.454
C9 1.015 2.222 -1.323 0.235 -0.030 3.283
O10 0.634 1.636 -2.274 0.002 -0.205 -0.841
O11 1.114 3.566 -1.167 -0.721 -0.090 -2.399
H12 -2.011 -2.893 3.431 -0.348 -0.226 1.489
H13 -1.881 -1.655 -0.516 -1.915 1.533 -1.499
H14 -0.951 -3.193 -0.625 -0.269 0.081 -0.279
H15 2.507 1.832 0.172 -0.834 -0.418 0.439
H16 0.819 1.969 0.807 -1.438 0.727 1.977
H17 0.791 3.894 -2.064 0.602 -0.116 1.610

Bond to hydrogen, length, relaxed length, force on H away from its neighbour:
C1–H12 1.028 1.062 1.537
C3–H13 1.018 1.087 2.847
C3–H14 1.084 1.086 0.007
C8–H15 1.113 1.086 -0.874
C8–H16 1.021 1.087 2.529
O11–H17 1.008 0.966 -1.663